**Calculated effects of one substituent (isolated molecules, 298.15 K, ±0.5 kcal/mol)**

Bond dissociation enthalpy:

substituent: molecule; product; bond dissociation enthalpy (kcal/mol)
- phenyl: [SiH3]CCc1ccccc1; [CH2][SiH3] + [CH2]c1ccccc1; 74.3
- ethynyl: C#CCC[SiH3]; C#C[CH2] + [CH2][SiH3]; 75.1
- acetyl: CC(=O)CC[SiH3]; [CH2]C(C)=O + [CH2][SiH3]; 81.3
- carbamoyl: NC(=O)CC[SiH3]; [CH2]C(N)=O + [CH2][SiH3]; 83.6
- hydroxy: OCC[SiH3]; [CH2]O + [CH2][SiH3]; 83.7
- cyclobutyl: [SiH3]CCC1CCC1; [CH2][SiH3] + [CH2]C1CCC1; 85.7
- H: CC[SiH3]; [CH3] + [CH2][SiH3]; 86.4
- aminomethyl: NCCC[SiH3]; [CH2]CN + [CH2][SiH3]; 86.6

Deprotonation enthalpy:

substituent: molecule; product; deprotonation enthalpy (kcal/mol)
- carboxy: NCSC(=O)CC(=O)O; NCSC(=O)[CH-]C(=O)O; 325.8
- 4-pyridyl: NCSC(=O)Cc1ccncc1; NCSC(=O)[CH-]c1ccncc1; 334.6
- 4-methoxyphenyl: COc1ccc(CC(=O)SCN)cc1; COc1ccc([CH-]C(=O)SCN)cc1; 344.4
- propynyl: CC#CCC(=O)SCN; CC#C[CH-]C(=O)SCN; 344.9
- bromo: NCSC(=O)CBr; NCSC(=O)[CH-]Br; 350.6
- ethyl: CCCC(=O)SCN; CC[CH-]C(=O)SCN; 357.8

Proton affinity:

substituent: molecule; product; proton affinity (kcal/mol)
- hydroxy: COC(=O)COC(=O)C(O)O; COC(=O)C[OH+]C(=O)C(O)O; 184.5
- H: COC(=O)COC(=O)CO; COC(=O)C[OH+]C(=O)CO; 185.3
- ethynyl: C#CC(O)C(=O)OCC(=O)OC; C#CC(O)C(=O)[OH+]CC(=O)OC; 185.4
- methylthio: COC(=O)COC(=O)C(O)SC; COC(=O)C[OH+]C(=O)C(O)SC; 186.1
- hydroxymethyl: COC(=O)COC(=O)C(O)CO; COC(=O)C[OH+]C(=O)C(O)CO; 187.4
- vinyl: C=CC(O)C(=O)OCC(=O)OC; C=CC(O)C(=O)[OH+]CC(=O)OC; 187.9
- cyclopropyl: COC(=O)COC(=O)C(O)C1CC1; COC(=O)C[OH+]C(=O)C(O)C1CC1; 190.4
- benzyl: COC(=O)COC(=O)C(O)Cc1ccccc1; COC(=O)C[OH+]C(=O)C(O)Cc1ccccc1; 191.1